Calculated bond dissociation enthalpies of O=C1OCC(c2ccccc2)C1CF (isolated molecules, 298.15 K, ±0.6 kcal/mol):

bond  radicals formed                  bond dissociation enthalpy (kcal/mol)
C-C   O=C1OC[CH]C1CF + [c]1ccccc1      102.4
C-C   O=C1[CH]C(c2ccccc2)CO1 + [CH2]F  87.4
C-F   [CH2]C1C(=O)OCC1c1ccccc1 + [F]   112.6
C-H   O=C1O[CH]C(c2ccccc2)C1CF + [H]   97.2
C-H   O=C1OC[C](c2ccccc2)C1CF + [H]    87.2
C-H   O=C1OCC(c2[c]cccc2)C1CF + [H]    112.8
C-H   O=C1OCC(c2c[c]ccc2)C1CF + [H]    112.8
C-H   O=C1OCC(c2cc[c]cc2)C1CF + [H]    113.2
C-H   O=C1OCC(c2ccccc2)[C]1CF + [H]    93.5
C-H   O=C1OCC(c2ccccc2)C1[CH]F + [H]   100.8